Computed geometry (isolated molecules, Å, at the energy minimum)

38
C11H22N2O2S
S -0.49 -1.59 2.72
H 2.97 -0.47 -0.43
H -1.61 2.99 -0.58
C 0.65 -0.23 2.41
H 0.56 2.51 1.26
C 1.57 2.16 1.06
C 0.69 -0.16 0.88
C -0.79 -0.18 0.36
O -1.69 1.74 1.49
H 1.13 -1.10 0.55
H -0.02 -1.03 -2.98
H -0.86 1.73 -1.54
H 2.09 2.90 0.47
H 0.03 -2.71 -0.09
H -3.06 -0.84 -0.98
H -1.66 -2.92 -0.51
H -2.31 -0.27 1.91
C -1.61 -0.95 1.44
H 3.38 0.18 1.17
H 3.54 1.19 -0.27
H 1.17 -1.10 -1.68
O 0.52 0.77 -2.24
C -1.33 1.28 0.42
C -2.24 -0.71 -1.70
H 0.26 0.69 2.85
H 1.62 -0.47 2.84
C -0.88 -0.94 -1.03
H 1.00 1.05 -1.43
H -2.34 0.28 -2.13
C 0.25 -0.60 -2.01
C -0.73 -2.46 -0.82
N -1.34 2.02 -0.70
H -2.16 -1.79 1.02
H -2.38 -1.44 -2.49
H 2.09 2.06 2.02
C 2.93 0.42 0.20
H -0.46 -2.92 -1.78
N 1.55 0.90 0.32
SMILES: CN(C)[C@H]1CSC[C@]1(C(N)=O)C(C)(C)CO

20
C8H10N2
C 0.45 0.70 -0.21
H -3.64 -2.58 0.49
H 2.09 -1.41 -0.50
N -0.25 1.74 -0.72
H -1.80 -2.42 0.71
H 3.32 0.42 1.68
H -2.35 2.02 -1.14
C -2.79 -0.75 -0.10
H 3.66 -0.47 -0.66
H 2.39 1.65 -0.30
H 1.75 -0.53 1.79
C -1.58 1.37 -0.77
C -1.62 0.10 -0.27
N -0.34 -0.31 0.08
C -2.74 -1.99 0.40
C 1.90 0.73 -0.01
H -3.73 -0.33 -0.42
C 2.68 -0.55 -0.21
C 2.48 -0.02 1.17
H 0.13 2.62 -1.02
SMILES: C=Cc1c[nH]c(C2CC2)n1